# Computed bond dissociation enthalpies (gas phase, 298.15 K, some bonds left out, ±0.5 kcal/mol)

## CCCC=NCN(C)C

bond: radicals formed; bond dissociation enthalpy (kcal/mol)
C-H: [CH2]CCC=NCN(C)C + [H]; 101.3
C-H: C[CH]CC=NCN(C)C + [H]; 98.9
C-H: CCC[C]=NCN(C)C + [H]; 96.0
C-H: [CH2]N(C)CN=CCCC + [H]; 92.5
C-C: [CH2]CC + [CH]=NCN(C)C; 89.6
C-C: [CH3] + [CH2]CC=NCN(C)C; 89.6
C-H: CC[CH]C=NCN(C)C + [H]; 87.8
C-N: CCCC=NC[N]C + [CH3]; 80.9
C-H: CCCC=N[CH]N(C)C + [H]; 78.1
C-C: [CH2]C + [CH2]C=NCN(C)C; 77.9
C-N: [CH2]N=CCCC + C[N]C; 70.2
C-N: CCCC=[N] + [CH2]N(C)C; 68.7

## C#Cc1nc(SC)cs1

C-C: [C]#C + CSc1cs[c]n1; 136.6
C-H: [C]#Cc1nc(SC)cs1 + [H]; 127.5
C-H: C#Cc1nc(SC)[c]s1 + [H]; 119.2
C-H: C#Cc1nc(S[CH2])cs1 + [H]; 94.9
C-S: C#Cc1n[c]cs1 + C[S]; 88.5
C-S: C#Cc1nc([S])cs1 + [CH3]; 68.1

## CC(=O)OCCCCl

C-O: C[C]=O + [O]CCCCl; 99.7
C-H: CC(=O)OC[CH]CCl + [H]; 99.7
C-H: CC(=O)O[CH]CCCl + [H]; 98.5
C-H: [CH2]C(=O)OCCCCl + [H]; 98.4
C-H: CC(=O)OCC[CH]Cl + [H]; 98.0
C-C: [CH3] + O=[C]OCCCCl; 94.3
C-C: [CH2]COC(C)=O + [CH2]Cl; 89.9
C-O: CC([O])=O + [CH2]CCCl; 89.6
C-C: [CH2]OC(C)=O + [CH2]CCl; 89.5
C-Cl: [CH2]CCOC(C)=O + [Cl]; 85.3

## CC(C)C1OC1CCO

O-H: CC(C)C1OC1CC[O] + [H]; 106.0
C-H: CC(C)[C]1OC1CCO + [H]; 102.3
C-H: [CH2]C(C)C1OC1CCO + [H]; 102.2
C-H: CC(C)C1O[C]1CCO + [H]; 102.2
C-C: CC(C)C1[CH]O1 + [CH2]CO; 97.7
C-H: CC(C)C1OC1[CH]CO + [H]; 97.5
C-O: [CH2]CC1OC1C(C)C + [OH]; 95.7
C-C: C[CH]C + OCCC1[CH]O1; 95.6
C-H: C[C](C)C1OC1CCO + [H]; 95.1
C-H: CC(C)C1OC1C[CH]O + [H]; 93.8
C-C: [CH3] + C[CH]C1OC1CCO; 86.6
C-C: [CH2]C1OC1C(C)C + [CH2]O; 85.7

## OC1CCN(Cl)C1

O-H: [O]C1CCN(Cl)C1 + [H]; 105.9
C-H: OC1[CH]CN(Cl)C1 + [H]; 98.6
C-H: O[C]1CCN(Cl)C1 + [H]; 96.4
C-O: [OH] + ClN1C[CH]CC1; 94.2
Cl-N: OC1CC[N]C1 + [Cl]; 55.9

## C#CCOC(=O)OC

C-H: [C]#CCOC(=O)OC + [H]; 133.6
C-C: [C]#C + [CH2]OC(=O)OC; 121.1
C-O: C#CCO[C]=O + C[O]; 102.6
C-O: C#CC[O] + CO[C]=O; 102.0
C-H: C#CCOC(=O)O[CH2] + [H]; 100.0
C-O: C#CCOC([O])=O + [CH3]; 88.5
C-H: C#C[CH]OC(=O)OC + [H]; 87.7
C-O: C#C[CH2] + COC([O])=O; 74.6

## COC(=O)NCSC

N-H: COC(=O)[N]CSC + [H]; 108.1
C-N: CO[C]=O + CSC[NH]; 101.9
C-O: C[O] + CSCN[C]=O; 99.6
C-H: [CH2]OC(=O)NCSC + [H]; 99.2
C-H: [CH2]SCNC(=O)OC + [H]; 94.4
C-H: COC(=O)N[CH]SC + [H]; 92.2
C-N: COC([NH])=O + [CH2]SC; 89.4
C-O: [CH3] + CSCNC([O])=O; 87.9
C-S: COC(=O)NC[S] + [CH3]; 75.0
C-S: [CH2]NC(=O)OC + C[S]; 67.9

## CC(=O)NC=CC1CC1

C-C: [CH]=CNC(C)=O + [CH]1CC1; 111.7
C-H: CC(=O)N[C]=CC1CC1 + [H]; 111.2
C-N: CC([NH])=O + [CH]=CC1CC1; 110.0
C-H: CC(=O)NC=[C]C1CC1 + [H]; 108.5
C-H: CC(=O)NC=CC1[CH]C1 + [H]; 108.4
C-H: [CH2]C(=O)NC=CC1CC1 + [H]; 97.9
C-H: CC(=O)NC=C[C]1CC1 + [H]; 92.1
N-H: CC(=O)[N]C=CC1CC1 + [H]; 91.7
C-C: [CH3] + O=[C]NC=CC1CC1; 89.1
C-N: C[C]=O + [NH]C=CC1CC1; 81.2